Bond lengths and angles (computed, isolated molecules, atoms numbered as in the SMILES, hydrogens last):

**c1cc(SC[C@@H]2CO[C@@H]3O[C@H]4CCCC[C@@H]4[C@H]23)c2ccnnc2c1**

| bond | length (Å) |
| --- | --- |
| C1:C2 | 1.417 |
| C2:C3 | 1.374 |
| C3-S4 | 1.768 |
| S4-C5 | 1.823 |
| C5-C6 | 1.516 |
| C6-C7 | 1.528 |
| C7-O8 | 1.418 |
| O8-C9 | 1.397 |
| C9-O10 | 1.422 |
| O10-C11 | 1.422 |
| C11-C12 | 1.510 |
| C12-C13 | 1.532 |
| C13-C14 | 1.531 |
| C14-C15 | 1.532 |
| C15-C16 | 1.521 |
| C16-C17 | 1.530 |
| C3:C18 | 1.428 |
| C18:C19 | 1.404 |
| C19:C20 | 1.370 |
| C20:N21 | 1.359 |
| N21:N22 | 1.300 |
| N22:C23 | 1.365 |
| C23:C24 | 1.417 |
| C24:C1 | 1.367 |
| C17-C6 | 1.554 |
| C23:C18 | 1.413 |
| C17-C9 | 1.555 |
| C16-C11 | 1.515 |

| angle | value (degrees) |
| --- | --- |
| C2-C1-C24 | 120.5 |
| C1-C2-C3 | 121.3 |
| C2-C3-S4 | 120.1 |
| C2-C3-C18 | 119.1 |
| S4-C3-C18 | 120.8 |
| C3-S4-C5 | 99.8 |
| S4-C5-C6 | 112.9 |
| C5-C6-C7 | 113.2 |
| C5-C6-C17 | 117.9 |
| C7-C6-C17 | 103.5 |
| C6-C7-O8 | 104.7 |
| C7-O8-C9 | 107.1 |
| O8-C9-O10 | 112.1 |
| O8-C9-C17 | 107.4 |

**c1cc(SC[C@@H]2CO[C@H]3O[C@@H]4CCCC[C@H]4[C@H]23)c2ccnnc2c1**

| bond | length (Å) |
| --- | --- |
| C1:C2 | 1.417 |
| C2:C3 | 1.374 |
| C3-S4 | 1.769 |
| S4-C5 | 1.818 |
| C5-C6 | 1.521 |
| C6-C7 | 1.576 |
| C7-O8 | 1.442 |
| O8-C9 | 1.404 |
| C9-O10 | 1.396 |
| O10-C11 | 1.447 |
| C11-C12 | 1.506 |
| C12-C13 | 1.535 |
| C13-C14 | 1.532 |
| C14-C15 | 1.533 |
| C15-C16 | 1.516 |
| C16-C17 | 1.515 |
| C3:C18 | 1.428 |
| C18:C19 | 1.404 |
| C19:C20 | 1.370 |
| C20:N21 | 1.360 |
| N21:N22 | 1.300 |
| N22:C23 | 1.365 |
| C23:C24 | 1.417 |
| C24:C1 | 1.367 |
| C17-C6 | 1.522 |
| C23:C18 | 1.414 |
| C17-C9 | 1.511 |
| C16-C11 | 1.542 |

| angle | value (degrees) |
| --- | --- |
| C2-C1-C24 | 120.5 |
| C1-C2-C3 | 121.3 |
| C2-C3-S4 | 120.0 |
| C2-C3-C18 | 119.1 |
| S4-C3-C18 | 120.9 |
| C3-S4-C5 | 100.0 |
| S4-C5-C6 | 114.0 |
| C5-C6-C7 | 111.5 |
| C5-C6-C17 | 115.6 |
| C7-C6-C17 | 99.0 |
| C6-C7-O8 | 108.8 |
| C7-O8-C9 | 102.6 |
| O8-C9-O10 | 117.4 |
| O8-C9-C17 | 103.8 |

**CN(C)c1nc(Cl)cs1**

| bond | length (Å) |
| --- | --- |
| C1-N2 | 1.452 |
| N2-C3 | 1.446 |
| N2-C4 | 1.362 |
| C4:N5 | 1.308 |
| N5:C6 | 1.365 |
| C6-Cl7 | 1.716 |
| C6:C8 | 1.355 |
| C8:S9 | 1.726 |
| S9:C4 | 1.747 |

| angle | value (degrees) |
| --- | --- |
| C1-N2-C3 | 116.6 |
| C1-N2-C4 | 116.6 |
| C3-N2-C4 | 118.2 |
| N2-C4-N5 | 123.7 |
| N2-C4-S9 | 121.4 |
| N5-C4-S9 | 114.9 |
| C4-N5-C6 | 109.3 |
| N5-C6-Cl7 | 118.3 |
| N5-C6-C8 | 118.1 |
| Cl7-C6-C8 | 123.6 |
| C6-C8-S9 | 108.7 |
| C8-S9-C4 | 89.0 |